Reaction enthalpies from bond strengths (computed, gas phase, 298.15 K, bond dissociation enthalpies in kcal/mol, from a machine-learned potential, ±0.5 kcal/mol)

C=CCOC=COC + Br (hydrogen bromide) → CBr (bromomethane) + C=CCOC=CO
Broken: C-O in C=CCOC=COC 52.1, Br-H in Br (hydrogen bromide) 87.2
Formed: C-Br in CBr (bromomethane) 70.2, O-H in C=CCOC=CO 77.7
ΔH = 139.3 - 147.9 = -8.6 kcal/mol